Isomers (calculated, gas phase, 298.15 K)

**C2H7B2NO4 (±0.19 kcal/mol)**

isomer                    enthalpy above the lowest of these (kcal/mol)
OB(O)[C@H]1N[C@H]1B(O)O   1.7
OB(O)[C@@H]1N[C@H]1B(O)O  0.0

**C8H12OS (±0.2 kcal/mol)**

isomer                      enthalpy above the lowest of these (kcal/mol)
C=C[C@@H]1C[C@@H](S)CCC1=O  0.1
C=C[C@@H]1C[C@H](S)CCC1=O   0.0

**C4H6N2O4 (±0.5 kcal/mol)**

isomer                               enthalpy above the lowest of these (kcal/mol)
O=C(O)N(C1CC1)[N+](=O)[O-]           34.2
C=C(C)N(C(=O)O)[N+](=O)[O-]          25.5
O=C1C[C@@H](O)CN1[N+](=O)[O-]        24.8
N[C@@H]1C[C@@H]([N+](=O)[O-])OC1=O   5.7
N[C@@H]1C[C@H]([N+](=O)[O-])C(=O)O1  2.5
NC(=O)CCC(=O)[N+](=O)[O-]            0.0

**C10H22FNO2S2Si (±0.3 kcal/mol)**

isomer                                                    enthalpy above the lowest of these (kcal/mol)
C[Si](C)(C)[C@@H]1C[C@@H](C[C@@H](N)S(C)(=O)=O)S[C@H]1F   2.0
C[Si](C)(C)[C@@H]1C[C@@H](C[C@H](N)S(C)(=O)=O)S[C@@H]1F   0.9
C[Si](C)(C)[C@@H]1C[C@H](C[C@@H](N)S(C)(=O)=O)S[C@@H]1F   0.5
C[Si](C)(C)[C@@H]1C[C@@H](C[C@@H](N)S(C)(=O)=O)S[C@@H]1F  0.0

**C6H9FO2 (±0.19 kcal/mol)**

isomer                  enthalpy above the lowest of these (kcal/mol)
C[C@@H](O)/C=C\C(=O)CF  0.4
C[C@@H](O)/C=C/C(=O)CF  0.0

**C11H10ClFO (±0.2 kcal/mol)**

isomer                     enthalpy above the lowest of these (kcal/mol)
O=C(/C=C\c1ccc(Cl)cc1)CCF  4.3
O=C(/C=C/c1ccc(Cl)cc1)CCF  0.0